## Calculated geometry (isolated molecules, Å, at the energy minimum)

43
C14H19ClFN3O4S
C -3.3171 2.5863 -1.5903
O -2.1256 0.9248 -0.3860
C 4.9105 1.2411 -0.7030
N 3.9816 0.4042 -0.0792
C -0.6104 -0.6549 0.5016
H -3.8744 1.7611 0.3242
H 0.6538 1.0001 0.0324
H 2.0809 -0.8932 0.8904
H -2.4145 2.8766 -2.1242
C 1.8613 -0.7526 -0.1689
H -3.8362 1.8261 -2.1705
C -3.8057 -1.1457 3.3698
H -1.2375 1.1955 1.4441
O 0.8807 -2.9958 -0.4447
H -2.4487 2.8126 0.3735
C 2.9468 0.0924 -0.7528
Cl -5.3470 -0.3497 2.9878
H -0.2035 -0.9829 1.4593
C 1.8993 -2.1147 -0.8619
C -1.2739 -1.8750 -0.1318
N 6.2403 1.0206 -0.4685
H -2.1489 -1.5767 -0.7131
S 5.9108 3.0189 -1.9595
C 0.5195 -0.0265 -0.3183
H -0.2704 -2.2339 -1.9831
H -3.9651 3.4566 -1.5030
O -1.6292 -0.1621 3.4182
C -2.6196 -0.4211 2.7844
H -0.8827 -3.6771 -1.1623
H -3.8381 -2.1501 2.9553
H -3.6934 -1.1799 4.4462
H 7.9937 1.9878 -1.1156
H 2.8226 0.4310 -1.7870
H 1.8461 -1.9765 -1.9503
C -0.3821 -2.7214 -1.0088
C 6.9167 1.9278 -1.1178
C -1.6513 0.4135 0.8008
F -1.7461 -2.6837 0.9091
H 0.2350 0.0525 -1.3702
H 2.8418 -2.6074 -0.6289
N 4.5431 2.2531 -1.4644
C -2.9772 2.0597 -0.2197
O -2.7858 -0.1614 1.4865

Structure: CCO[C@@H](OC(=O)CCl)[C@@H]1C[C@H](/C=N/c2ncsn2)COC[C@H]1F

26
C11H9ClN4O
H -3.6183 0.8716 1.8462
H -0.8739 1.6971 0.1641
C -1.4819 -1.4367 -2.2565
C -1.2206 -0.2944 -1.5077
C -0.2119 -1.6243 0.2017
C -0.2849 0.8724 0.5625
H -0.1623 -3.7352 -0.1499
N 2.9075 2.3706 -0.7443
C -0.5927 -0.3650 -0.2652
N 3.7964 1.7690 0.0505
C 1.1782 1.2048 0.4145
N 2.0569 0.6097 1.2046
H 0.9311 2.5965 -1.2332
C -1.1037 -2.6782 -1.7662
N -1.8643 0.6914 2.4405
C 3.3358 0.9330 0.9710
H -1.3070 -3.5664 -2.3466
Cl -1.7047 1.2338 -2.1734
H 0.2913 -1.6946 1.1567
C -0.4638 -2.7722 -0.5351
C 1.6239 2.0965 -0.5699
H 4.0842 0.4674 1.5965
C -0.6658 0.6815 2.0048
H 0.0980 0.5246 2.7533
H -1.9752 -1.3409 -3.2120
O -2.7724 0.8881 1.3930

Structure: O/N=C\[C@@H](c1cnncn1)c1ccccc1Cl

22
C7H9ClN3OP
H 0.8754 -0.3687 3.0516
P 1.1560 1.0290 1.0945
N 1.9664 -2.2916 -1.0752
H 1.0008 -3.0554 -2.7244
Cl 3.2307 -1.3259 0.9545
H -1.0444 2.1279 0.7365
H 0.4181 1.3058 3.3673
N -2.2338 0.1459 -1.8596
H 0.1059 2.4314 -0.5873
C -0.0038 2.3145 0.4914
C 0.8534 -0.4295 0.0031
H -1.9019 -0.3390 -2.6751
O -2.0449 0.1722 0.4047
C 1.9051 -1.3534 -0.1504
H -0.7021 0.2399 2.4765
H 0.3195 3.2482 0.9519
C -0.2192 -0.6990 -0.8563
C 0.3426 0.4908 2.6476
H -3.2093 0.3779 -1.7981
C 0.9360 -2.3381 -1.9181
N -0.1663 -1.6085 -1.8420
C -1.5842 -0.0744 -0.6935

Structure: CP(C)c1c(Cl)ncnc1C(N)=O

23
C8H12O3
H -0.4351 -0.4521 -2.3020
H 1.4642 -1.7161 -2.1445
C -0.4327 -2.0381 3.3602
C -0.4595 -1.3666 2.0577
O 1.3605 0.3011 -1.6781
H 0.2017 2.1965 -2.7394
C -0.1133 -0.0786 1.9672
H 0.1737 0.4553 2.8687
H 1.7200 -1.3262 -0.4311
C -0.0779 0.7214 0.7123
H -0.1345 -1.3977 4.2114
O -0.7051 -3.2057 3.5315
C -0.0359 0.3165 -1.6307
H 0.9450 1.0633 0.5281
C -0.4759 1.6859 -2.0681
H -0.7577 -1.9407 1.1923
H -1.9298 3.2038 -2.0662
H -2.3108 1.7092 -1.0417
H 2.9689 -0.9178 -1.6303
C 1.9009 -0.9910 -1.4529
O -0.5355 -0.0680 -0.3692
C -1.6337 2.2304 -1.7051
H -0.6973 1.6155 0.8300

Structure: C=C[C@@H](OC)OC/C=C/C=O

18
C6H7F2N2P
F 1.0763 2.0179 -2.5131
N 0.9798 -0.1705 -2.8976
C 0.7885 0.8215 -2.0399
F 0.8580 -2.3742 -3.2252
H 0.9122 1.3293 1.7245
N 0.3590 0.7815 -0.8046
C 0.6862 -1.3484 -2.4104
H 1.6911 -0.1855 2.2424
H -2.2322 0.8507 2.3274
H -0.0103 -2.5681 -0.7671
C 0.7587 0.3763 2.2289
H -1.4902 1.5918 0.8880
C -1.8669 0.6649 1.3179
H -2.6982 0.2957 0.7195
P -0.5501 -0.6102 1.4036
C 0.0665 -0.4486 -0.3324
C 0.2176 -1.5762 -1.1221
H 0.4540 0.5521 3.2602

Structure: CP(C)c1cc(F)nc(F)n1

14
C6H3N3O2
N 0.3330 -1.6059 1.1814
C 0.5703 -0.2087 -0.7519
H 1.0002 0.0012 -1.7187
C -0.5165 -0.6959 1.6448
H -0.9574 -0.8905 2.6118
N -0.8779 0.4332 1.0320
C -0.3292 0.6633 -0.1595
H -1.7867 2.2094 0.6609
C -0.7337 1.9384 -0.8555
O -1.6007 2.6787 -0.1694
C 0.8681 -1.3496 -0.0176
C 1.7928 -2.3269 -0.5389
O -0.3010 2.2411 -1.9311
N 2.5387 -3.0880 -0.9883

Structure: N#Cc1cc(C(=O)O)ncn1